**Calculated bond strengths (gas phase, 298.15 K, machine-learned potential, ±2 kJ/mol)**

ONCc1nn[nH]n1:

| bond | radicals formed | bond dissociation enthalpy (kJ/mol) |
| --- | --- | --- |
| N-H | ONCC1=N[N]N=N1 + [H] | 463 |
| C-C | [CH2]NO + [c]1nn[nH]n1 | 456 |
| C-H | ON[CH]c1nn[nH]n1 + [H] | 359 |
| N-H | O[N]Cc1nn[nH]n1 + [H] | 345 |
| O-H | [O]NCc1nn[nH]n1 + [H] | 322 |
| N-O | [OH] + [NH]Cc1nn[nH]n1 | 268 |
| C-N | [NH]O + [CH2]c1nn[nH]n1 | 255 |

O=Cc1cnc(F)nc1:

| bond | radicals formed | bond dissociation enthalpy (kJ/mol) |
| --- | --- | --- |
| C-F | O=Cc1cn[c]nc1 + [F] | 543 |
| C-H | O=Cc1[c]nc(F)nc1 + [H] | 452 |
| C-C | [CH]=O + Fc1nc[c]cn1 | 417 |
| C-H | O=[C]c1cnc(F)nc1 + [H] | 381 |